Bond lengths and angles of CO[C@@]1(S(=O)(=O)c2nc(C(N)=O)no2)CCC[C@@H]2CC[C@]21O (calculated, gas phase, atoms numbered as in the SMILES, hydrogens last)

bond,length (Å)
C1-O2,1.431
O2-C3,1.400
C3-S4,1.839
S4=O5,1.429
S4=O6,1.433
S4-C7,1.794
C7:N8,1.290
N8:C9,1.378
C9-C10,1.500
C10-N11,1.351
C10=O12,1.209
C9:N13,1.305
N13:O14,1.395
C3-C15,1.536
C15-C16,1.543
C16-C17,1.540
C17-C18,1.509
C18-C19,1.546
C19-C20,1.560
C20-C21,1.542
C21-O22,1.414
C21-C3,1.531
O14:C7,1.331
C21-C18,1.530
C1-H23,1.089
C1-H24,1.088
C1-H25,1.085
N11-H26,1.003
N11-H27,1.003
C15-H28,1.089
C15-H29,1.090
C16-H30,1.093
C16-H31,1.090
C17-H32,1.090
C17-H33,1.089
C18-H34,1.092
C19-H35,1.086
C19-H36,1.087
C20-H37,1.087
C20-H38,1.088
O22-H39,0.964

angle,value (degrees)
C1-O2-C3,118.1
O2-C3-S4,105.1
O2-C3-C15,116.7
O2-C3-C21,108.0
S4-C3-C15,108.4
S4-C3-C21,112.3
C15-C3-C21,106.5
C3-S4-O5,109.9
C3-S4-O6,111.7
C3-S4-C7,99.7
O5-S4-O6,120.9
O5-S4-C7,106.2
O6-S4-C7,106.1
S4-C7-N8,126.5